Computed isomers (isolated molecules, 298.15 K)

C10H12ClNO (±1 kJ/mol)

| isomer | enthalpy above the lowest of these (kJ/mol) |
| --- | --- |
| CO/C(C)=N\Cc1ccc(Cl)cc1 | 16 |
| CO/C(C)=N/Cc1ccc(Cl)cc1 | 0 |

C8H16N2O (±2 kJ/mol)

| isomer | enthalpy above the lowest of these (kJ/mol) |
| --- | --- |
| CN(CN)C(=O)CC1CCC1 | 107 |
| CN(C)[C@H]1C[C@H](N)CCC1=O | 87 |
| C=C(C)CC(=O)N(C)CCN | 86 |
| CCN1CCN(C(C)=O)CC1 | 44 |
| CC[C@H]1CCN[C@@H]1NC(C)=O | 0 |